Computed bond lengths and angles (gas phase, atoms numbered as in the SMILES, hydrogens last)

**O=S(=O)(N[C@H]1CCCN1)c1cccc2[nH]ncc12**

bond,length (Å)
O1=S2,1.426
S2=O3,1.428
S2-N4,1.629
N4-C5,1.490
C5-C6,1.530
C6-C7,1.545
C7-C8,1.532
C8-N9,1.463
S2-C10,1.761
C10:C11,1.378
C11:C12,1.412
C12:C13,1.378
C13:C14,1.402
C14:N15,1.359
N15:N16,1.351
N16:C17,1.319
C17:C18,1.424
N9-C5,1.438
C18:C10,1.408
C18:C14,1.406

angle,value (degrees)
O1-S2-O3,122.1
O1-S2-N4,106.5
O1-S2-C10,107.6
O3-S2-N4,106.7
O3-S2-C10,107.2
N4-S2-C10,105.7
S2-N4-C5,119.0
N4-C5-C6,108.3
N4-C5-N9,112.8
C6-C5-N9,103.0
C5-C6-C7,104.6
C6-C7-C8,104.4
C7-C8-N9,102.5
C8-N9-C5,105.6

**O=S(=O)(N[C@H]1CCCNC1)[C@H]1CC[C@@H](Cl)C1**

bond,length (Å)
O1=S2,1.431
S2=O3,1.430
S2-N4,1.638
N4-C5,1.468
C5-C6,1.522
C6-C7,1.525
C7-C8,1.526
C8-N9,1.458
N9-C10,1.454
S2-C11,1.776
C11-C12,1.547
C12-C13,1.530
C13-C14,1.519
C14-Cl15,1.784
C14-C16,1.523
C10-C5,1.530
C16-C11,1.538

angle,value (degrees)
O1-S2-O3,121.4
O1-S2-N4,109.0
O1-S2-C11,107.0
O3-S2-N4,106.9
O3-S2-C11,107.5
N4-S2-C11,103.8
S2-N4-C5,121.1
N4-C5-C6,109.7
N4-C5-C10,111.7
C6-C5-C10,110.7
C5-C6-C7,110.2
C6-C7-C8,110.5
C7-C8-N9,113.7
C8-N9-C10,112.2

**O=S(=O)(N[C@H]1CCCNC1)[C@@H]1CC[C@@H](Cl)C1**

bond,length (Å)
O1=S2,1.430
S2=O3,1.433
S2-N4,1.642
N4-C5,1.469
C5-C6,1.523
C6-C7,1.525
C7-C8,1.520
C8-N9,1.456
N9-C10,1.453
S2-C11,1.775
C11-C12,1.550
C12-C13,1.531
C13-C14,1.519
C14-Cl15,1.802
C14-C16,1.521
C10-C5,1.523
C16-C11,1.538

angle,value (degrees)
O1-S2-O3,120.8
O1-S2-N4,109.8
O1-S2-C11,107.4
O3-S2-N4,106.1
O3-S2-C11,107.8
N4-S2-C11,103.7
S2-N4-C5,120.7
N4-C5-C6,107.7
N4-C5-C10,110.6
C6-C5-C10,109.8
C5-C6-C7,110.8
C6-C7-C8,110.3
C7-C8-N9,108.8
C8-N9-C10,111.7